**Computed geometry (gas phase, Å, at the energy minimum)**

CN(C)CC(=O)SCC(=O)O, C6H11NO3S:

22
CN(C)CC(=O)SCC(=O)O C6H11NO3S
C -0.7078 1.8225 -1.0756
N -0.3055 0.7960 -2.0268
C -1.3832 -0.1519 -2.2627
C 0.9510 0.1674 -1.6707
C 0.9256 -0.5270 -0.3137
O 0.2774 -1.5166 -0.0740
S 1.8915 0.2994 0.9309
C 1.4467 -0.7558 2.3046
C 0.0070 -0.5952 2.7385
O -0.7568 0.2608 2.3911
O -0.3117 -1.5598 3.6223
H -1.5675 2.3533 -1.4811
H 0.1055 2.5350 -0.9415
H -0.9811 1.4203 -0.0914
H -2.2268 0.3876 -2.6914
H -1.0548 -0.9061 -2.9758
H -1.7188 -0.6608 -1.3519
H 1.7356 0.9265 -1.6700
H 1.1934 -0.5887 -2.4182
H 1.6172 -1.7978 2.0445
H 2.0953 -0.4999 3.1415
H -1.2322 -1.4092 3.8714

Rotational constants (GHz): 1.583, 0.604, 0.549

CSCOC(=O)CN=[N+]=[N-], C4H7N3O2S:

17
CSCOC(=O)CN=[N+]=[N-] C4H7N3O2S
C 1.2400 2.1063 1.2485
S -0.1634 2.8306 0.3770
C -1.3025 1.4588 0.3388
O -1.0417 0.5072 -0.7120
C -0.3273 -0.5745 -0.3717
O 0.1121 -0.8035 0.7227
C -0.1838 -1.4898 -1.5705
N 0.7956 -2.5468 -1.3677
N 0.5169 -3.3338 -0.4535
N 0.3840 -4.1300 0.3396
H 0.9193 1.6578 2.1845
H 1.7481 1.3647 0.6403
H 1.9189 2.9300 1.4553
H -1.3149 0.9413 1.2941
H -2.2789 1.8727 0.1092
H -1.1741 -1.8848 -1.8122
H 0.1518 -0.9062 -2.4220

Rotational constants (GHz): 2.899, 0.520, 0.487

CN(C)c1ccc(NOC(=O)Oc2ccnnc2)c(S(N)(=O)=O)c1, C13H15N5O5S:

39
CN(C)c1ccc(NOC(=O)Oc2ccnnc2)c(S(N)(=O)=O)c1 C13H15N5O5S
C -1.0321 5.0976 -2.1953
N -1.6585 3.8054 -2.0099
C -3.0312 3.7918 -1.5445
C -0.8564 2.7246 -1.7297
C 0.5378 2.7761 -1.8988
C 1.3197 1.6575 -1.6606
C 0.7753 0.4583 -1.2219
N 1.6799 -0.6324 -1.0468
O 1.9881 -0.7173 0.3886
C 1.8127 -1.9382 0.8661
O 1.4432 -2.9095 0.2601
O 2.1645 -1.9076 2.1635
C 1.8591 -3.0339 2.9062
C 2.8499 -3.6757 3.5982
C 2.4395 -4.7528 4.3843
N 1.1809 -5.1642 4.4851
N 0.2285 -4.5194 3.8078
C 0.5469 -3.4828 3.0412
C -0.6128 0.4122 -1.0245
S -1.4424 -0.9987 -0.3465
N -0.9660 -2.2417 -1.2991
O -0.8999 -1.2268 0.9567
O -2.8427 -0.8055 -0.5366
C -1.4131 1.5134 -1.2758
H -0.4679 5.4194 -1.3133
H -1.8040 5.8326 -2.4009
H -0.3562 5.0791 -3.0490
H -3.1030 3.7126 -0.4549
H -3.5800 2.9624 -1.9870
H -3.5133 4.7122 -1.8594
H 1.0177 3.6835 -2.2282
H 2.3885 1.6967 -1.8164
H 1.2218 -1.5193 -1.2467
H 3.8817 -3.3646 3.5373
H 3.1543 -5.3194 4.9641
H -0.2660 -2.9916 2.5241
H -0.4424 -2.9374 -0.7805
H -1.7292 -2.6086 -1.8476
H -2.4728 1.4119 -1.1093

Rotational constants (GHz): 0.551, 0.108, 0.100

C[C@@H](c1ncns1)[C@@H](c1nnsn1)N1CC[C@H](B(O)O)OC1, C10H15BN6O3S2:

37
C[C@@H](c1ncns1)[C@@H](c1nnsn1)N1CC[C@H](B(O)O)OC1 C10H15BN6O3S2
C 0.6874 -1.3127 -2.2103
C 1.0742 0.0949 -1.7762
C 1.1919 1.0451 -2.9281
N 1.8586 2.1721 -2.8728
C 1.6984 2.8298 -4.0562
N 0.9665 2.2998 -5.0085
S 0.4031 0.8593 -4.4405
C 0.0993 0.7182 -0.7368
C -1.1896 1.1061 -1.4107
N -2.0774 0.1700 -1.8758
N -3.0806 0.7242 -2.4783
S -2.8851 2.3667 -2.4470
N -1.4889 2.3729 -1.6356
N -0.1452 -0.1836 0.3838
C 1.0919 -0.5025 1.0971
C 0.7854 -1.4179 2.2706
C -0.2838 -0.7968 3.1578
B -0.7974 -1.7595 4.3039
O -2.1024 -2.1185 4.3757
O 0.1039 -2.2301 5.2055
O -1.4213 -0.4539 2.3554
C -1.0844 0.4221 1.3208
H 0.6008 -1.9646 -1.3447
H -0.2792 -1.3241 -2.7120
H 1.4412 -1.7145 -2.8860
H 2.0608 0.0822 -1.3129
H 2.1764 3.7845 -4.2130
H 0.5565 1.6631 -0.4073
H 1.5789 0.4200 1.4584
H 1.7829 -0.9981 0.4188
H 1.6884 -1.5959 2.8544
H 0.4305 -2.3772 1.8900
H 0.1213 0.1275 3.5968
H -2.5937 -1.7082 3.6569
H -0.3034 -2.8091 5.8532
H -2.0088 0.6613 0.8017
H -0.6569 1.3477 1.7519

Rotational constants (GHz): 0.507, 0.130, 0.113

O=C(O)[C@@H]1C[C@@H]2CCCN[C@@H]2C1, C9H15NO2:

27
O=C(O)[C@@H]1C[C@@H]2CCCN[C@@H]2C1 C9H15NO2
O -2.8680 -0.6255 -0.3235
C -2.3188 0.3952 -0.6456
O -2.8398 1.6067 -0.3400
C -1.0772 0.4993 -1.5008
C -0.2307 -0.7870 -1.4198
C 1.0917 -0.3853 -0.7339
C 1.6604 -1.4272 0.2247
C 0.8394 -1.5284 1.5057
C 0.6620 -0.1479 2.1131
N -0.0155 0.7059 1.1454
C 0.7728 0.9513 -0.0561
C -0.1254 1.6313 -1.0774
H -3.6509 1.4201 0.1481
H -1.4528 0.6744 -2.5112
H -0.0420 -1.1997 -2.4094
H -0.7707 -1.5403 -0.8508
H 1.8367 -0.1778 -1.5063
H 1.7207 -2.3966 -0.2735
H 2.6836 -1.1430 0.4873
H -0.1485 -1.9425 1.2974
H 1.3339 -2.1915 2.2166
H 0.0499 -0.1990 3.0128
H 1.6476 0.2525 2.3997
H -0.2748 1.5879 1.5665
H 1.6914 1.5187 0.1516
H -0.6468 2.5020 -0.6860
H 0.4720 1.9463 -1.9344

Rotational constants (GHz): 1.529, 0.767, 0.735

O=C(O)[C@@H]1C[C@H]2CCCN[C@@H]2C1, C9H15NO2:

27
O=C(O)[C@@H]1C[C@H]2CCCN[C@@H]2C1 C9H15NO2
O -0.7514 -2.6570 -2.3184
C -0.0576 -1.7241 -2.6290
O 0.0497 -1.3028 -3.9094
C 0.7525 -0.8612 -1.7027
C 0.8375 -1.4323 -0.2696
C -0.0577 -0.5134 0.5515
C 0.1338 -0.4434 2.0532
C -0.7474 0.6790 2.6056
C -0.5001 1.9939 1.8754
N -0.7217 1.8297 0.4368
C 0.2006 0.8424 -0.0882
C 0.0781 0.5389 -1.5716
H -0.5246 -1.8783 -4.4298
H 1.7392 -0.7518 -2.1503
H 0.5251 -2.4733 -0.2365
H 1.8659 -1.3697 0.0908
H -1.1042 -0.7603 0.3401
H 1.1855 -0.2309 2.2727
H -0.1099 -1.3932 2.5318
H -1.7972 0.4054 2.4831
H -0.5652 0.8211 3.6716
H -1.1794 2.7614 2.2444
H 0.5283 2.3261 2.0886
H -0.5895 2.7185 -0.0292
H 1.2498 1.1139 0.1340
H 0.5421 1.2793 -2.2201
H -0.9823 0.4821 -1.8246

Rotational constants (GHz): 2.185, 0.541, 0.479